Computed tautomeric equilibria (isolated molecules, 298.15 K, from a machine-learned potential, ±2 kJ/mol)

tautomer A           tautomer B           ΔH (A to B) (kJ/mol)  ΔG (A to B) (kJ/mol)  B at equilibrium (%)
C=CCOC(=O)NCN        C=CCOC(O)=NCN        72.8                  76.0                  <1
C=CCOC(=O)NCN(C)C    C=CCOC(O)=NCN(C)C    64.1                  68.8                  <1
C=CCOC(=O)NCNC(C)=O  C=CCOC(O)=NCN=C(C)O  135.5                 139.7                 <1
C=CCOC(=O)NCNC(C)=O  C=CCOC(O)=NCNC(C)=O  68.4                  72.7                  <1
C=CCOC(=O)NCNC(C)=O  C=CCOC(=O)NCNC(=C)O  114.3                 116.5                 <1
C=CCOC(=O)NCNC(C)=O  C=CCOC(=O)NCN=C(C)O  67.4                  64.3                  <1